Geometry, computed (gas phase, Å, at the energy minimum):

C#CCC[C@@](N)(O)CC, C7H13NO:

22
C#CCC[C@@](N)(O)CC
C 0.698 -0.529 1.482
C 0.001 1.903 -2.171
C -0.609 -0.583 0.700
C -0.005 2.283 -3.315
H -1.688 -2.078 0.040
H 2.739 -1.226 1.448
C 1.867 -1.221 0.797
H -0.005 2.627 -4.319
O -0.939 -1.976 0.633
C -0.499 -0.039 -0.722
H -2.495 0.144 0.956
H -0.633 2.040 -0.176
H 0.157 -0.689 -1.297
N -1.595 0.194 1.417
H 1.009 1.472 -0.397
H 2.150 -0.713 -0.125
H 0.931 0.515 1.685
H 1.615 -2.251 0.554
H -1.489 -0.096 -1.186
C -0.003 1.405 -0.798
H 0.505 -1.005 2.446
H -1.712 -0.180 2.350

Rotational constants (GHz): 2.536, 0.908, 0.804

C#CCC[C@@](N)(O)CCl, C6H10ClNO:

19
C#CCC[C@@](N)(O)CCl
H -1.253 -0.206 -1.733
H 1.959 -1.516 -0.907
O 1.023 0.828 -1.902
C -1.599 0.119 1.633
H 0.661 -1.690 -1.884
C -1.593 0.721 2.678
N 0.957 -1.381 -0.968
C -1.611 -0.586 0.352
Cl 3.048 0.503 0.349
H -1.136 1.230 -0.736
H -1.156 -1.571 0.469
H -2.650 -0.745 0.064
C -0.896 0.168 -0.773
H -1.592 1.244 3.602
C 1.258 0.530 0.478
H 0.973 1.562 0.653
H 0.997 -0.085 1.332
H 1.985 0.863 -1.902
C 0.624 0.013 -0.806

Rotational constants (GHz): 1.878, 0.918, 0.720

C#CCC[C@@](N)(O)P(C)C, C7H14NOP:

24
C#CCC[C@@](N)(O)P(C)C
H 1.609 -1.863 2.614
H 2.420 -0.483 -0.664
N 1.556 -0.433 -1.189
C -1.600 3.372 0.610
C 1.719 -1.293 1.693
H 2.250 -1.908 0.965
H -0.310 1.224 -2.060
H -1.481 4.305 1.102
H -2.689 1.135 -1.387
O 1.121 1.446 0.106
H 0.238 -2.637 -0.496
P 0.054 -0.793 1.107
H -0.517 -3.140 1.037
C -1.912 1.028 -0.628
H -1.461 -2.242 -0.143
H 1.753 0.136 -2.006
C 0.556 0.229 -0.394
C -0.466 -2.352 0.286
H 2.299 -0.398 1.916
H -0.889 -0.423 -1.820
H -2.277 0.301 0.099
H 0.419 1.971 0.511
C -1.750 2.314 0.050
C -0.641 0.505 -1.306

Rotational constants (GHz): 1.687, 0.779, 0.754